**Conformers, computed (isolated molecules, atoms numbered as in the SMILES, hydrogens last, ±0.4 kJ/mol)**

O=C(O)[C@@H]1C[C@@H](O)CO1

| conformer | shape | relative energy (kJ/mol) |
| --- | --- | --- |
| 1 | O1-C2-O3-H10 -178°; O1-C2-C4-C5 -67°; C5-C6-O7-H15 -66°; hydrogen bond O3-H···O9 1.91 Å | 0.0 |
| 2 | O1-C2-O3-H10 -180°; O1-C2-C4-C5 -51°; C5-C6-O7-H15 66°; hydrogen bond O3-H···O9 1.94 Å | 1.2 |
| 3 | O1-C2-O3-H10 -1°; O1-C2-C4-C5 93°; C5-C6-O7-H15 70° | 2.1 |
| 4 | O1-C2-O3-H10 179°; O1-C2-C4-C5 -55°; C5-C6-O7-H15 -76°; hydrogen bond O3-H···O9 1.90 Å | 3.8 |
| 5 | O1-C2-O3-H10 -1°; O1-C2-C4-C5 -97°; C5-C6-O7-H15 71° | 3.9 |

O=C(O)[C@@H]1C[C@H](O)CO1

| conformer | shape | relative energy (kJ/mol) |
| --- | --- | --- |
| 1 | O1-C2-O3-H10 -2°; O1-C2-C4-C5 74°; C5-C6-O7-H15 -55°; hydrogen bond O7-H···O1 1.99 Å | 0.0 |
| 2 | O1-C2-O3-H10 178°; O1-C2-C4-C5 -58°; C5-C6-O7-H15 -174°; hydrogen bond O3-H···O9 1.92 Å | 4.8 |
| 3 | O1-C2-O3-H10 0°; O1-C2-C4-C5 -98°; C5-C6-O7-H15 -57° | 5.8 |
| 4 | O1-C2-O3-H10 2°; O1-C2-C4-C5 -49°; C5-C6-O7-H15 57° | 9.9 |
| 5 | O1-C2-O3-H10 -179°; O1-C2-C4-C5 -62°; C5-C6-O7-H15 74°; hydrogen bond O3-H···O9 1.91 Å | 11.4 |